# Reaction energies, computed (isolated molecules, 298.15 K, ±3 kJ/mol)

reaction: ΔH (kJ/mol)
- CC(=O)NC1C=N1 + C (methane) ⇌ CC (ethane) + O=CNC1C=N1: 37.7
- CC(=O)NC1C=N1 + ClCl (chlorine) ⇌ CC(=O)NC1(Cl)C=N1 + Cl (hydrogen chloride): -122.6
- C#CCC(CC(F)F)N=O + C (methane) ⇌ C#CCC (ethylacetylene) + O=NCCC(F)F: 14.8
- C#CCC(CC(F)F)N=O + C (methane) ⇌ C#CC (propyne) + CC(CC(F)F)N=O: 1.8
- NC(=O)C1=CC2CCC1C2 + [H][H] (hydrogen) ⇌ NC(=O)C1CC2CCC1C2: -127.9
- NC(=O)C1=CC2CCC1C2 + Cl (hydrogen chloride) ⇌ NC(=O)C1(Cl)CC2CCC1C2: -74.2
- C=CCC(=O)CC=O + [H][H] (hydrogen) ⇌ C=CCC(=O)CCO: -88.6
- C=CCC(=O)CC=O + O (water) ⇌ C=CCC(=O)CC(O)O: -46.6
- CC1CC([N+](=O)[O-])CO1 + ClCl (chlorine) ⇌ CC1(Cl)CC([N+](=O)[O-])CO1 + Cl (hydrogen chloride): -144.8
- CC1CC([N+](=O)[O-])CO1 + 3 [H][H] (hydrogen) ⇌ CC1CC(N)CO1 + 2 O (water): -431.2
- C=CC(CO)S(C)=O ⇌ C=CC(C=O)S(C)=O + [H][H] (hydrogen): 91.6
- C=CC(CO)S(C)=O + O (water) ⇌ CS(=O)C(CO)CCO: -32.9
- COCNC(=O)COC(C)=O + ClCl (chlorine) ⇌ COCNC(=O)C(Cl)OC(C)=O + Cl (hydrogen chloride): -103.9
- COCNC(=O)COC(C)=O + O (water) ⇌ CC(=O)O (acetic acid) + COCNC(=O)CO: 6.8
- CCC(C)CC[N+](=O)[O-] + C (methane) ⇌ CCC(C)C + CC[N+](=O)[O-]: 12.5
- CCC(C)CC[N+](=O)[O-] + C (methane) ⇌ CC (ethane) + CC(C)CC[N+](=O)[O-]: 8.6
- CC(=O)c1ccc2cccc(C=O)c2c1 + O[N+](=O)[O-] (nitric acid) ⇌ CC(=O)c1cc2c(C=O)cccc2cc1[N+](=O)[O-] + O (water): -95.7
- CC(=O)c1ccc2cccc(C=O)c2c1 + ClCl (chlorine) ⇌ O=Cc1cccc2ccc(C(=O)CCl)cc12 + Cl (hydrogen chloride): -99.4
- CNc1cccnc1C(=O)OC + ClCl (chlorine) ⇌ CNc1cccnc1C(=O)OCCl + Cl (hydrogen chloride): -118.7
- CNc1cccnc1C(=O)OC + O[N+](=O)[O-] (nitric acid) ⇌ CNc1c([N+](=O)[O-])ccnc1C(=O)OC + O (water): -85.7
- CP(C)C=COCc1ccc(F)cc1 + O (water) ⇌ CP(C)CC(O)OCc1ccc(F)cc1: -50.6
- CP(C)C=COCc1ccc(F)cc1 + Cl (hydrogen chloride) ⇌ CP(C)C(Cl)COCc1ccc(F)cc1: -38.2
- CSc1nc(O)cc(N(C)C)n1 + ClCl (chlorine) ⇌ CSc1nc(O)c(Cl)c(N(C)C)n1 + Cl (hydrogen chloride): -88.5
- CSc1nc(O)cc(N(C)C)n1 + ClCl (chlorine) ⇌ CN(C)c1cc(O)nc(SCCl)n1 + Cl (hydrogen chloride): -111.2